Geometry and vibrations, computed (gas phase, Å, at the energy minimum):

**CS(=O)(=O)/C=N/CC#N, C4H6N2O2S**

Harmonic vibrations (cm^-1): 33, 70, 103, 161, 193, 229, 310, 314, 334, 351, 400, 477, 525, 588, 722, 877, 898, 970, 975, 979, 1010, 1059, 1177, 1254, 1321, 1358, 1382, 1383, 1452, 1458, 1480, 1705, 2307, 3031, 3061, 3070, 3102, 3176, 3195
Zero-point energy: 66.5 kcal/mol
Entropy at 298.15 K (vibrations below 60 cm^-1 counted as 60): 411.8 J/(mol K)
Rotational constants (GHz): 3.453, 0.646, 0.627

15
CS(=O)(=O)/C=N/CC#N
C 1.0834 -1.9588 -0.3685
S -0.6374 -1.7968 -0.0494
O -0.9321 -2.3157 1.2512
O -1.3787 -2.2435 -1.1895
C -0.8934 -0.0390 0.0562
N 0.0509 0.7615 -0.1817
C -0.2625 2.1828 -0.0901
C 0.6824 2.8448 0.8132
N 1.4165 3.3751 1.5301
H 1.3241 -1.4604 -1.3014
H 1.6410 -1.5377 0.4615
H 1.2492 -3.0312 -0.4454
H -1.9162 0.2250 0.3391
H -1.2813 2.3755 0.2566
H -0.1459 2.6183 -1.0820

**CS(=O)(=O)/C=N\CC#N, C4H6N2O2S**

Harmonic vibrations (cm^-1): 59, 95, 134, 186, 213, 225, 278, 343, 351, 384, 437, 498, 569, 601, 741, 786, 861, 941, 976, 983, 985, 1018, 1178, 1264, 1329, 1357, 1368, 1387, 1456, 1464, 1487, 1692, 2299, 3054, 3092, 3130, 3146, 3160, 3177
Zero-point energy: 66.8 kcal/mol
Entropy at 298.15 K (vibrations below 60 cm^-1 counted as 60): 401.1 J/(mol K)
Rotational constants (GHz): 2.428, 1.152, 0.977

15
CS(=O)(=O)/C=N\CC#N
C -1.4120 0.3279 1.3460
S -0.8910 -0.9932 0.3049
O -2.0144 -1.8417 0.0454
O 0.3342 -1.5332 0.8164
C -0.5468 -0.1898 -1.2838
N 0.5535 0.1957 -1.7672
C 1.8142 0.1149 -1.0162
C 1.8080 1.0449 0.1146
N 1.7464 1.7961 0.9907
H -0.5884 1.0222 1.4894
H -1.6858 -0.1443 2.2882
H -2.2802 0.8045 0.8989
H -1.4457 -0.1162 -1.8913
H 1.9957 -0.8897 -0.6412
H 2.6124 0.4019 -1.6948

**CS(=O)(=O)/C=N/CC(N)=O, C4H8N2O3S**

Harmonic vibrations (cm^-1): 26, 48, 77, 111, 163, 202, 241, 281, 289, 316, 348, 404, 474, 498, 522, 557, 583, 679, 721, 859, 895, 932, 973, 976, 1010, 1066, 1114, 1176, 1241, 1312, 1350, 1360, 1381, 1394, 1453, 1460, 1467, 1610, 1702, 1781, 3045, 3065, 3069, 3101, 3173, 3193, 3605, 3748
Zero-point energy: 84.4 kcal/mol
Entropy at 298.15 K (vibrations below 60 cm^-1 counted as 60): 441.3 J/(mol K)
Rotational constants (GHz): 2.927, 0.499, 0.476

18
CS(=O)(=O)/C=N/CC(N)=O
C 1.8604 0.0449 1.7393
S 1.7606 1.4819 0.7287
O 3.0047 1.6604 0.0434
O 1.1995 2.5542 1.4934
C 0.5577 1.0638 -0.5115
N 0.0101 -0.0711 -0.5320
C -0.9569 -0.3242 -1.5884
C -2.2194 -1.0075 -1.0834
N -2.1155 -1.5929 0.1293
O -3.2196 -1.0297 -1.7703
H 2.6133 0.2879 2.4861
H 0.8982 -0.1292 2.2095
H 2.1726 -0.8007 1.1357
H 0.3735 1.8829 -1.2119
H -1.2582 0.5768 -2.1255
H -0.4998 -1.0123 -2.3015
H -2.9164 -2.0656 0.5045
H -1.2650 -1.5197 0.6545